Conformers (calculated, isolated molecules, atoms numbered as in the SMILES, hydrogens last, ±0.4 kJ/mol)

O=[N+]([O-])[C@@H]1CCC[C@H]1Br

conformer: shape | energy above the lowest (kJ/mol)
1: O1-N2-C4-C5 86° | 0.00
2: O1-N2-C4-C5 -105° | 2.67

F/C=C/C=N/C(F)(F)F

1: C2-C3-C4-N5 -180°; C4-N5-C6-F7 -180° | 0.00
2: C2-C3-C4-N5 0°; C4-N5-C6-F7 60° | 8.54